Computed conformers (gas phase, atoms numbered as in the SMILES, hydrogens last, ±0.4 kJ/mol)

C[C@H](CB(O)O)OC(=O)CCN:

conformer	shape	ΔE (kJ/mol)
1	C1-C2-C3-B4 -64°; C2-C3-B4-O5 153°; C3-B4-O5-H19 177°; C3-B4-O6-H20 0°; C1-C2-O7-C8 -76°	0.00
2	C1-C2-C3-B4 177°; C2-C3-B4-O5 -87°; C3-B4-O5-H19 174°; C3-B4-O6-H20 -174°; C1-C2-O7-C8 -154°; hydrogen bond N12-H···O6 2.21 Å	12.31
3	C1-C2-C3-B4 -63°; C2-C3-B4-O5 -34°; C3-B4-O5-H19 0°; C3-B4-O6-H20 -3°; C1-C2-O7-C8 -81°	15.33
4	C1-C2-C3-B4 -160°; C2-C3-B4-O5 -88°; C3-B4-O5-H19 -1°; C3-B4-O6-H20 -3°; C1-C2-O7-C8 71°; hydrogen bond O6-H···O9 2.08 Å; hydrogen bond N12-H···O6 2.24 Å	17.61

CN(C)[C@]1(C#N)CCC[C@H](CCO)CO1:

conformer	shape	ΔE (kJ/mol)
1	C1-N2-C4-C5 -58°; C9-C10-C11-C12 60°; C10-C11-C12-O13 176°; C11-C12-O13-H33 -60°	0.00
2	C1-N2-C4-C5 -59°; C9-C10-C11-C12 166°; C10-C11-C12-O13 76°; C11-C12-O13-H33 177°	0.18
3	C1-N2-C4-C5 68°; C9-C10-C11-C12 163°; C10-C11-C12-O13 -177°; C11-C12-O13-H33 -178°	0.76
4	C1-N2-C4-C5 -58°; C9-C10-C11-C12 -68°; C10-C11-C12-O13 177°; C11-C12-O13-H33 59°	4.24
5	C1-N2-C4-C5 173°; C9-C10-C11-C12 176°; C10-C11-C12-O13 -63°; C11-C12-O13-H33 67°	9.87

NS(=O)(=O)c1ncn[nH]1:

conformer	shape	ΔE (kJ/mol)
1	H10-N1-S2-O3 -179°; N1-S2-C5-N6 1°	0.00
2	H10-N1-S2-O3 -3°; N1-S2-C5-N6 -62°	1.14

13
NS(=O)(=O)c1ncn[nH]1 conformer 1, 0.00 kJ/mol
N 1.15 -0.77 1.88
S 0.42 0.57 1.38
O 1.41 1.58 1.20
O -0.73 0.78 2.19
C -0.18 0.17 -0.24
N -0.04 -0.99 -0.85
C -0.66 -0.76 -2.04
N -1.16 0.45 -2.19
N -0.84 1.04 -1.02
H 0.51 -1.55 2.01
H 1.97 -1.01 1.34
H -0.75 -1.51 -2.81
H -1.09 2.00 -0.84

13
NS(=O)(=O)c1ncn[nH]1 conformer 2, 1.14 kJ/mol
N -1.95 0.95 0.50
S -1.34 -0.51 0.16
O -1.27 -1.26 1.37
O -1.96 -0.99 -1.02
C 0.34 -0.17 -0.23
N 0.82 0.58 -1.20
C 2.16 0.45 -1.02
N 2.52 -0.32 0.00
N 1.34 -0.71 0.50
H -2.21 1.07 1.47
H -2.60 1.30 -0.18
H 2.89 0.94 -1.64
H 1.26 -1.32 1.29

OC/N=C/C=C/Cl:

conformer	shape	ΔE (kJ/mol)
1	H8-O1-C2-N3 -48°; O1-C2-N3-C4 -127°; N3-C4-C5-C6 180°	0.00
2	H8-O1-C2-N3 1°; O1-C2-N3-C4 -179°; N3-C4-C5-C6 -180°	5.97
3	H8-O1-C2-N3 -49°; O1-C2-N3-C4 -125°; N3-C4-C5-C6 8°	8.84
4	H8-O1-C2-N3 -178°; O1-C2-N3-C4 1°; N3-C4-C5-C6 0°	9.19
5	H8-O1-C2-N3 0°; O1-C2-N3-C4 -179°; N3-C4-C5-C6 -1°	15.85

13
OC/N=C/C=C/Cl conformer 1, 0.00 kJ/mol
O 2.32 1.88 0.67
C 1.96 0.53 0.47
N 0.79 0.44 -0.38
C -0.19 -0.23 0.06
C -1.40 -0.38 -0.73
C -2.43 -1.10 -0.26
Cl -3.89 -1.32 -1.14
H 2.32 2.29 -0.19
H 1.79 0.12 1.47
H 2.77 -0.02 -0.01
H -0.17 -0.72 1.04
H -1.44 0.10 -1.69
H -2.42 -1.59 0.70

13
OC/N=C/C=C/Cl conformer 2, 5.97 kJ/mol
O 0.71 -2.19 -2.26
C 0.53 -1.81 -0.92
N 0.15 -0.42 -0.86
C -0.04 0.09 0.30
C -0.43 1.48 0.45
C -0.62 2.01 1.66
Cl -1.08 3.64 1.90
H 0.54 -1.40 -2.78
H 1.47 -1.97 -0.37
H -0.25 -2.44 -0.47
H 0.07 -0.50 1.22
H -0.54 2.07 -0.45
H -0.51 1.44 2.57

13
OC/N=C/C=C/Cl conformer 3, 8.84 kJ/mol
O 0.75 -0.44 2.73
C 1.01 -0.91 1.44
N 0.42 -0.03 0.45
C -0.37 -0.55 -0.40
C -1.01 0.23 -1.46
C -0.70 1.50 -1.68
Cl -1.45 2.44 -2.91
H 0.98 0.49 2.75
H 0.60 -1.92 1.39
H 2.08 -0.95 1.24
H -0.60 -1.62 -0.37
H -1.76 -0.26 -2.07
H 0.05 2.03 -1.10

13
OC/N=C/C=C/Cl conformer 4, 9.19 kJ/mol
O -1.31 0.83 1.96
C 0.02 0.37 1.89
N 0.40 -0.03 0.56
C -0.46 0.07 -0.38
C -0.13 -0.31 -1.76
C 1.08 -0.78 -2.09
Cl 1.47 -1.24 -3.70
H -1.48 1.11 2.87
H 0.17 -0.50 2.54
H 0.72 1.15 2.20
H -1.46 0.45 -0.20
H -0.89 -0.21 -2.51
H 1.87 -0.91 -1.38

OC/N=C/C=C\Cl:

conformer	shape	ΔE (kJ/mol)
1	H8-O1-C2-N3 49°; O1-C2-N3-C4 129°; N3-C4-C5-C6 -179°	0.00
2	H8-O1-C2-N3 176°; O1-C2-N3-C4 0°; N3-C4-C5-C6 180°	0.56
3	H8-O1-C2-N3 -178°; O1-C2-N3-C4 -179°; N3-C4-C5-C6 179°	17.03
4	H8-O1-C2-N3 -178°; O1-C2-N3-C4 0°; N3-C4-C5-C6 -4°	19.96

13
OC/N=C/C=C\Cl conformer 1, 0.00 kJ/mol
O -0.92 -1.98 2.13
C -0.45 -1.83 0.82
N -0.77 -0.51 0.32
C 0.19 0.15 -0.20
C -0.06 1.48 -0.74
C 0.86 2.26 -1.32
Cl 2.51 1.83 -1.52
H -1.83 -1.68 2.13
H -0.92 -2.56 0.15
H 0.63 -2.02 0.86
H 1.21 -0.24 -0.25
H -1.07 1.85 -0.67
H 0.63 3.24 -1.70

13
OC/N=C/C=C\Cl conformer 2, 0.56 kJ/mol
O -1.73 -0.88 1.31
C -0.41 -1.36 1.52
N 0.55 -0.74 0.66
C 0.16 0.14 -0.17
C 1.14 0.77 -1.04
C 0.87 1.70 -1.96
Cl -0.71 2.32 -2.28
H -2.33 -1.38 1.86
H -0.36 -2.44 1.33
H -0.10 -1.17 2.55
H -0.88 0.44 -0.26
H 2.17 0.45 -0.93
H 1.63 2.14 -2.59

13
OC/N=C/C=C\Cl conformer 3, 17.03 kJ/mol
O 1.24 2.19 -1.84
C 0.64 1.74 -0.65
N 0.42 0.33 -0.79
C -0.15 -0.26 0.19
C -0.40 -1.69 0.13
C -0.97 -2.42 1.09
Cl -1.51 -1.78 2.59
H 1.42 3.12 -1.75
H 1.30 1.93 0.21
H -0.32 2.25 -0.48
H -0.46 0.27 1.10
H -0.09 -2.19 -0.78
H -1.13 -3.48 0.99

13
OC/N=C/C=C\Cl conformer 4, 19.96 kJ/mol
O -0.88 -2.24 -0.66
C -0.32 -1.20 -1.45
N 0.06 -0.05 -0.69
C -0.14 -0.06 0.57
C 0.21 1.06 1.44
C 0.83 2.21 1.15
Cl 1.39 2.71 -0.39
H -1.08 -2.98 -1.24
H 0.58 -1.56 -1.96
H -1.03 -0.87 -2.21
H -0.59 -0.92 1.06
H -0.06 0.94 2.48
H 1.02 2.94 1.92

OC/N=C\C=C\Cl:

conformer	shape	ΔE (kJ/mol)
1	H8-O1-C2-N3 30°; O1-C2-N3-C4 170°; N3-C4-C5-C6 179°	0.00
2	H8-O1-C2-N3 -63°; O1-C2-N3-C4 -62°; N3-C4-C5-C6 -178°	4.03
3	H8-O1-C2-N3 -180°; O1-C2-N3-C4 -177°; N3-C4-C5-C6 180°	13.79

13
OC/N=C\C=C\Cl conformer 1, 0.00 kJ/mol
O -2.02 2.28 0.53
C -0.89 1.47 0.34
N -1.26 0.07 0.48
C -0.42 -0.83 0.16
C 0.93 -0.64 -0.38
C 1.68 -1.71 -0.66
Cl 3.27 -1.59 -1.28
H -2.59 1.80 1.14
H -0.50 1.69 -0.66
H -0.11 1.71 1.08
H -0.74 -1.86 0.29
H 1.32 0.35 -0.53
H 1.34 -2.72 -0.52

13
OC/N=C\C=C\Cl conformer 2, 4.03 kJ/mol
O 0.18 -2.03 -0.56
C 1.24 -1.14 -0.81
N 1.52 -0.24 0.31
C 0.58 0.55 0.67
C -0.76 0.69 0.10
C -1.58 1.61 0.60
Cl -3.17 1.87 0.02
H 0.45 -2.60 0.17
H 0.96 -0.57 -1.70
H 2.16 -1.68 -1.02
H 0.80 1.21 1.51
H -1.08 0.05 -0.71
H -1.31 2.26 1.43

13
OC/N=C\C=C\Cl conformer 3, 13.79 kJ/mol
O 1.65 -1.49 -2.10
C 1.04 -0.94 -0.95
N -0.06 -0.14 -1.42
C -0.75 0.51 -0.56
C -0.56 0.54 0.89
C -1.37 1.29 1.65
Cl -1.22 1.39 3.35
H 2.38 -2.03 -1.82
H 0.67 -1.74 -0.30
H 1.75 -0.33 -0.40
H -1.57 1.10 -0.94
H 0.23 -0.03 1.35
H -2.18 1.87 1.24